Bonds broken and formed (calculated, isolated molecules, 298.15 K, bond dissociation enthalpies in kJ/mol, machine-learned potential, ±2 kJ/mol)

CC(=O)c1ccc(C2CC2)cc1Br + N → CN + O=Cc1ccc(C2CC2)cc1Br: ΔH 60 kJ/mol
  broken: C-C in CC(=O)c1ccc(C2CC2)cc1Br 344, N-H in N 449
  formed: C-N in CN 352, C-H in O=Cc1ccc(C2CC2)cc1Br 381

CN(C)C=CS + CCl → CSC=CN(C)C + Cl: ΔH -26 kJ/mol
  broken: S-H in CN(C)C=CS 299, C-Cl in CCl 350
  formed: S-C in CSC=CN(C)C 244, H-Cl in Cl 431

CC(C)(C)COc1ccccc1 + C → CC(C)(C)C + COc1ccccc1: ΔH 25 kJ/mol
  broken: C-C in CC(C)(C)COc1ccccc1 361, C-H in C 438
  formed: C-C in CC(C)(C)C 366, C-H in COc1ccccc1 408

Cc1ccncc1Br + O → CO + Brc1cccnc1: ΔH 80 kJ/mol
  broken: C-C in Cc1ccncc1Br 443, O-H in O 496
  formed: C-O in CO 384, C-H in Brc1cccnc1 475

C#CC1CCCC(C(C)(C)C)N1 + Cl → C#CCl + CC(C)(C)C1CCCCN1: ΔH 78 kJ/mol
  broken: C-C in C#CC1CCCC(C(C)(C)C)N1 490, Cl-H in Cl 431
  formed: C-Cl in C#CCl 459, C-H in CC(C)(C)C1CCCCN1 384

CC(C)C(=O)CCC(=O)CN + N → NCC(N)=O + CCC(=O)C(C)C: ΔH -32 kJ/mol
  broken: C-C in CC(C)C(=O)CCC(=O)CN 360, N-H in N 449
  formed: C-N in NCC(N)=O 416, C-H in CCC(=O)C(C)C 425